## Bonds broken and formed, calculated (gas phase, 298.15 K, bond dissociation enthalpies in kJ/mol, ±2 kJ/mol)

COC(=O)c1cnc(C(C)C)cn1 + hydrogen bromide (Br) → COC(=O)c1cnc(Br)cn1 + propane (CCC): ΔH 45.5 kJ/mol
  broken: C-C in COC(=O)c1cnc(C(C)C)cn1 415.3, Br-H in hydrogen bromide (Br) 364.7
  formed: C-Br in COC(=O)c1cnc(Br)cn1 322.7, C-H in propane (CCC) 411.8